Conformers, computed (isolated molecules, atoms numbered as in the SMILES, hydrogens last, ±0.4 kJ/mol)

**CO/C(CC(F)F)=N\CCCl**

conformer: shape | relative energy (kJ/mol)
- 1: C1-O2-C3-C4 3°; O2-C3-C4-C5 99°; C3-C4-C5-F6 -64°; C3-N8-C9-C10 -180°; N8-C9-C10-Cl11 -180° | 0.0
- 2: C1-O2-C3-C4 0°; O2-C3-C4-C5 100°; C3-C4-C5-F6 -64°; C3-N8-C9-C10 -167°; N8-C9-C10-Cl11 68° | 1.3
- 3: C1-O2-C3-C4 13°; O2-C3-C4-C5 94°; C3-C4-C5-F6 179°; C3-N8-C9-C10 112°; N8-C9-C10-Cl11 -69° | 1.8
- 4: C1-O2-C3-C4 -6°; O2-C3-C4-C5 -97°; C3-C4-C5-F6 -179°; C3-N8-C9-C10 83°; N8-C9-C10-Cl11 176° | 2.3
- 5: C1-O2-C3-C4 -4°; O2-C3-C4-C5 102°; C3-C4-C5-F6 178°; C3-N8-C9-C10 85°; N8-C9-C10-Cl11 176° | 2.7

**CO/C(CC(F)F)=N/CF**

- 1: C1-O2-C3-C4 -179°; O2-C3-C4-C5 87°; C3-C4-C5-F6 179°; C3-N8-C9-F10 55° | 0.0
- 2: C1-O2-C3-C4 -178°; O2-C3-C4-C5 74°; C3-C4-C5-F6 64°; C3-N8-C9-F10 -174° | 1.4
- 3: C1-O2-C3-C4 -176°; O2-C3-C4-C5 96°; C3-C4-C5-F6 58°; C3-N8-C9-F10 -27° | 3.6
- 4: C1-O2-C3-C4 -178°; O2-C3-C4-C5 91°; C3-C4-C5-F6 -64°; C3-N8-C9-F10 -68° | 7.8

**CO/C(CC(F)F)=N\CF**

- 1: C1-O2-C3-C4 -5°; O2-C3-C4-C5 -97°; C3-C4-C5-F6 -180°; C3-N8-C9-F10 -178° | 0.0
- 2: C1-O2-C3-C4 -2°; O2-C3-C4-C5 -99°; C3-C4-C5-F6 -177°; C3-N8-C9-F10 69° | 8.9
- 3: C1-O2-C3-C4 -151°; O2-C3-C4-C5 52°; C3-C4-C5-F6 58°; C3-N8-C9-F10 48° | 13.8

**CO/C(CC(F)F)=N/CN**

- 1: C1-O2-C3-C4 -178°; O2-C3-C4-C5 73°; C3-C4-C5-F6 -178°; C3-N8-C9-N10 100°; N8-C9-N10-H19 56° | 0.0
- 2: C1-O2-C3-C4 178°; O2-C3-C4-C5 -71°; C3-C4-C5-F6 -64°; C3-N8-C9-N10 -177°; N8-C9-N10-H19 61° | 1.4
- 3: C1-O2-C3-C4 -178°; O2-C3-C4-C5 73°; C3-C4-C5-F6 -178°; C3-N8-C9-N10 -75°; N8-C9-N10-H19 -58° | 4.7
- 4: C1-O2-C3-C4 178°; O2-C3-C4-C5 -105°; C3-C4-C5-F6 61°; C3-N8-C9-N10 140°; N8-C9-N10-H19 54° | 6.0

**CO/C(CC(F)F)=N\C[SiH3]**

- 1: C1-O2-C3-C4 7°; O2-C3-C4-C5 96°; C3-C4-C5-F6 178°; C3-N8-C9-Si10 -92° | 0.0
- 2: C1-O2-C3-C4 7°; O2-C3-C4-C5 96°; C3-C4-C5-F6 178°; C3-N8-C9-Si10 89° | 0.0
- 3: C1-O2-C3-C4 -5°; O2-C3-C4-C5 168°; C3-C4-C5-F6 170°; C3-N8-C9-Si10 -91° | 0.0
- 4: C1-O2-C3-C4 -3°; O2-C3-C4-C5 169°; C3-C4-C5-F6 -75°; C3-N8-C9-Si10 90° | 0.2

**CO/C(CC(F)F)=N/Cc1ccc(F)cc1**

- 1: C1-O2-C3-C4 178°; O2-C3-C4-C5 -74°; C3-C4-C5-F6 -64°; C3-N8-C9-C10 80°; N8-C9-C10-C11 -144° | 0.0
- 2: C1-O2-C3-C4 178°; O2-C3-C4-C5 -72°; C3-C4-C5-F6 178°; C3-N8-C9-C10 82°; N8-C9-C10-C11 -149° | 0.0
- 3: C1-O2-C3-C4 178°; O2-C3-C4-C5 -72°; C3-C4-C5-F6 178°; C3-N8-C9-C10 -176°; N8-C9-C10-C11 161° | 1.6
- 4: C1-O2-C3-C4 177°; O2-C3-C4-C5 -73°; C3-C4-C5-F6 179°; C3-N8-C9-C10 -172°; N8-C9-C10-C11 139° | 2.2
- 5: C1-O2-C3-C4 -179°; O2-C3-C4-C5 55°; C3-C4-C5-F6 62°; C3-N8-C9-C10 81°; N8-C9-C10-C11 42° | 2.5